**Computed bonds broken and formed (gas phase, 298.15 K, bond dissociation enthalpies in kJ/mol, ±2 kJ/mol)**

CSC1CCC(S)C1 + hydrogen fluoride (F) -> FC1CCC(S)C1 + methanethiol (CS)
Broken: C-S in CSC1CCC(S)C1 293, F-H in hydrogen fluoride (F) 570
Formed: C-F in FC1CCC(S)C1 471, S-H in methanethiol (CS) 360
ΔH = 863 - 831 = 32 kJ/mol

N#CCCC(CC(=O)O)=NO + water (O) -> N#CCCC(O)=NO + acetic acid (CC(=O)O)
Broken: C-C in N#CCCC(CC(=O)O)=NO 390, O-H in water (O) 496
Formed: C-O in N#CCCC(O)=NO 471, C-H in acetic acid (CC(=O)O) 413
ΔH = 886 - 884 = 2 kJ/mol